Calculated bond lengths and angles (isolated molecules, atoms numbered as in the SMILES, hydrogens last):

COC(=O)[C@H]1CCCC[C@@H]1Cl:

| bond | length (Å) |
| --- | --- |
| C1-O2 | 1.433 |
| O2-C3 | 1.339 |
| C3=O4 | 1.205 |
| C3-C5 | 1.509 |
| C5-C6 | 1.536 |
| C6-C7 | 1.523 |
| C7-C8 | 1.524 |
| C8-C9 | 1.526 |
| C9-C10 | 1.516 |
| C10-Cl11 | 1.797 |
| C10-C5 | 1.521 |

| angle | value (degrees) |
| --- | --- |
| C1-O2-C3 | 114.3 |
| O2-C3-O4 | 123.8 |
| O2-C3-C5 | 112.1 |
| O4-C3-C5 | 124.1 |
| C3-C5-C6 | 108.9 |
| C3-C5-C10 | 110.1 |
| C6-C5-C10 | 109.8 |
| C5-C6-C7 | 111.4 |
| C6-C7-C8 | 110.7 |
| C7-C8-C9 | 110.8 |
| C8-C9-C10 | 110.4 |
| C9-C10-Cl11 | 109.6 |
| C9-C10-C5 | 111.9 |
| Cl11-C10-C5 | 109.4 |

COC(CF)(CCc1ccccc1)OC:

| bond | length (Å) |
| --- | --- |
| C1-O2 | 1.420 |
| O2-C3 | 1.413 |
| C3-C4 | 1.523 |
| C4-F5 | 1.383 |
| C3-C6 | 1.522 |
| C6-C7 | 1.529 |
| C7-C8 | 1.504 |
| C8:C9 | 1.393 |
| C9:C10 | 1.392 |
| C10:C11 | 1.390 |
| C11:C12 | 1.391 |
| C12:C13 | 1.390 |
| C3-O14 | 1.406 |
| O14-C15 | 1.418 |
| C13:C8 | 1.396 |

| angle | value (degrees) |
| --- | --- |
| C1-O2-C3 | 115.4 |
| O2-C3-C4 | 110.1 |
| O2-C3-C6 | 105.8 |
| O2-C3-O14 | 111.3 |
| C4-C3-C6 | 112.4 |
| C4-C3-O14 | 104.7 |
| C6-C3-O14 | 112.7 |
| C3-C4-F5 | 110.1 |
| C3-C6-C7 | 113.9 |
| C6-C7-C8 | 111.1 |
| C7-C8-C9 | 121.0 |
| C7-C8-C13 | 120.4 |
| C9-C8-C13 | 118.6 |
| C8-C9-C10 | 120.8 |

CN(/C=C/C#N)CCF:

| bond | length (Å) |
| --- | --- |
| C1-N2 | 1.448 |
| N2-C3 | 1.356 |
| C3=C4 | 1.354 |
| C4-C5 | 1.420 |
| C5#N6 | 1.160 |
| N2-C7 | 1.447 |
| C7-C8 | 1.512 |
| C8-F9 | 1.388 |

| angle | value (degrees) |
| --- | --- |
| C1-N2-C3 | 118.9 |
| C1-N2-C7 | 118.8 |
| C3-N2-C7 | 118.7 |
| N2-C3-C4 | 126.2 |
| C3-C4-C5 | 119.8 |
| C4-C5-N6 | 179.4 |
| N2-C7-C8 | 114.0 |
| C7-C8-F9 | 109.5 |